Computed tautomeric equilibria (isolated molecules, 298.15 K, ±0.4 kcal/mol):

tautomer A   tautomer B   ΔH (A to B) (kcal/mol)  ΔG (A to B) (kcal/mol)
NCC1CCC1C=O  NCC1CCC1=CO  7.0                     7.6